# Dissociation curves, calculated (isolated molecules, molecules kept rigid in the shapes that they have in contact, zero with the same shapes far apart, from a machine-learned potential, ±0.1 kcal/mol)

## C#CC(N)=O and Cl, O···H

distance (Å): interaction energy (kcal/mol)
1.35: -3.2
1.55: -8.0
1.75: -9.0
1.95: -8.4
2.15: -7.3
2.45: -5.4
2.75: -3.9
3.25: -2.2
3.75: -1.2
4.75: -0.5
5.75: -0.2
7.75: -0.1

## C1=NCCO1 and Cc1ccccc1, C···C

3.06: -1.9
3.26: -3.9
3.46: -4.4
3.66: -4.2
3.86: -3.6
4.16: -2.8
4.46: -2.0
4.96: -1.2
5.46: -0.7
6.46: -0.2
7.46: -0.1
9.46: 0.0

## Cl and c1ccc2ccccc2c1, Cl···C

3.35: -2.1
3.55: -3.6
3.75: -4.0
3.95: -3.8
4.15: -3.3
4.45: -2.7
4.75: -2.1
5.25: -1.3
5.75: -0.9
6.75: -0.4
7.75: -0.2
9.75: -0.1

## CS(=O)(=O)CCl and FC(F)F, O···C

2.59: -2.3
2.79: -5.0
2.99: -5.6
3.19: -5.3
3.39: -4.6
3.69: -3.6
3.99: -2.7
4.49: -1.7
4.99: -1.0
5.99: -0.5
6.99: -0.2
8.99: -0.1

## C=O and N#N, C···N

2.96: -0.2
3.16: -0.9
3.36: -1.1
3.56: -1.0
3.76: -0.8
4.06: -0.6
4.36: -0.4
4.86: -0.3
5.36: -0.2
6.36: -0.1
7.36: 0.0
9.36: 0.0

## N#Cc1ccccc1 and OCCO, H···O

1.84: -2.9
2.04: -5.2
2.24: -5.7
2.44: -5.4
2.64: -4.8
2.94: -3.8
3.24: -3.0
3.74: -1.9
4.24: -1.3
5.24: -0.6
6.24: -0.3
8.24: -0.1